## Conformers of O=C(O)CCNC(=O)CCC(=O)O, calculated (isolated molecules, atoms numbered as in the SMILES, hydrogens last, ±0.4 kJ/mol)

conformer  shape                                                                                                                   relative energy (kJ/mol)
1          O1-C2-O3-H14 0°; O1-C2-C4-C5 -2°; C2-C4-C5-N6 62°; C4-C5-N6-C7 92°; C5-N6-C7-O8 2°; hydrogen bond O13-H···O8 1.71 Å     0.00
2          O1-C2-O3-H14 180°; O1-C2-C4-C5 84°; C2-C4-C5-N6 65°; C4-C5-N6-C7 77°; C5-N6-C7-O8 13°; hydrogen bond O3-H···O12 1.87 Å  2.18
3          O1-C2-O3-H14 1°; O1-C2-C4-C5 1°; C2-C4-C5-N6 -63°; C4-C5-N6-C7 -88°; C5-N6-C7-O8 -7°                                    3.26
4          O1-C2-O3-H14 0°; O1-C2-C4-C5 0°; C2-C4-C5-N6 63°; C4-C5-N6-C7 85°; C5-N6-C7-O8 5°                                       3.62
5          O1-C2-O3-H14 1°; O1-C2-C4-C5 0°; C2-C4-C5-N6 179°; C4-C5-N6-C7 72°; C5-N6-C7-O8 7°                                      6.20